## Calculated geometry (isolated molecules, Å, at the energy minimum)

20
C8H8Br2ClN
H 2.6992 0.9724 -1.6730
C -0.0053 -0.2043 0.0912
H 1.5833 -0.3157 -2.1414
C -1.5596 -1.8985 0.7516
C 1.3910 0.3356 -0.0750
H 2.5821 1.9906 0.6388
Cl -3.4663 1.2642 -0.7242
C 1.6850 0.5941 -1.5507
C -2.2447 0.1734 -0.1849
C 1.5666 1.6110 0.7456
Br -4.3935 -1.6002 0.4864
N -1.0049 0.5947 -0.3063
C -2.6051 -1.0759 0.3431
H 2.0809 -0.4248 0.2973
H 0.9889 1.3349 -1.9415
H 1.3752 1.4329 1.8032
H 0.8724 2.3735 0.3960
Br -1.8673 -3.6008 1.4754
C -0.2464 -1.4615 0.6265
H 0.5686 -2.0954 0.9420
SMILES: CC(C)c1cc(Br)c(Br)c(Cl)n1